## Calculated geometry (gas phase, Å, at the energy minimum)

30
C9H17O3P
C 0.494 2.124 -0.951
H -2.550 -2.113 0.797
H -1.057 0.531 1.101
O 0.996 -2.763 0.968
H -1.420 -1.443 -0.378
C -1.487 -0.379 1.525
H -2.963 -0.873 3.024
H 0.780 1.913 -3.931
C 1.358 1.143 -3.419
C -2.510 0.015 2.581
H -3.308 0.614 2.142
H -2.947 -0.619 -0.054
H -0.166 1.257 -0.999
O 1.192 -1.436 -1.517
H 0.718 2.348 0.092
H 0.153 -0.546 2.921
H 3.443 -0.083 -1.770
C -0.351 -1.171 2.181
C 0.672 -1.639 1.192
C 2.734 0.349 -1.066
H 0.719 0.283 -3.217
O 1.277 -0.548 0.568
C -2.135 -1.183 0.405
C 1.695 -0.672 -0.747
H 2.168 0.837 -4.079
H -2.052 0.595 3.383
H 3.259 0.656 -0.165
H -0.025 2.982 -1.378
P 2.053 1.879 -1.892
H -0.741 -2.056 2.683

Structure: CC(C)CC(=O)OC(=O)CP(C)C

27
C8H14O4S
H 2.306 0.359 0.351
C 1.998 -3.092 0.301
C -0.368 -0.168 1.044
H -3.006 2.890 -1.821
H 1.865 -3.214 -0.775
C 0.176 -1.399 0.392
H 3.594 -0.852 0.328
H -2.112 3.350 0.641
H -1.975 2.189 -3.099
H -2.590 1.145 -1.790
H 1.752 -1.593 1.811
O 0.140 1.339 -1.270
C -1.474 2.475 0.542
H -0.627 2.532 1.219
H 0.033 -1.280 -0.684
S -0.747 2.518 -1.132
C 1.636 -1.675 0.727
O -1.685 0.031 0.647
C -2.246 2.145 -2.048
H 3.040 -3.310 0.534
C -2.308 1.247 0.773
O -3.495 1.276 0.907
H 2.465 -0.725 -1.026
H 1.376 -3.832 0.804
C 2.555 -0.659 0.060
O 0.164 0.527 1.858
H -0.467 -2.226 0.705

Structure: CC(C)CC(=O)OC(=O)C[S@](C)=O